Chair cut from potassium bromide, K22Br22, heated, 1.5 ps at each temperature, computed

temperature (K),bonds left from before heating,pieces,outcome
300,100%,1,bends but holds
700,93%,1,bends but holds
1100,82%,1,rearranges
1600,64%,1,loses its order
2200,43%,1,loses its order

Relaxed (Å):
K (-6.51, -3.13, -5.04); Br (-4.66, -3.73, -2.62); K (-4.38, -5.48, -0.04); Br (-6.50, -0.17, -4.19); K (-4.83, -0.61, -1.49); Br (-3.76, 1.32, 0.89); Br (-3.92, -3.23, -6.74); K (-2.16, -4.74, -4.59); Br (-1.57, -6.01, -1.49); K (-1.05, -5.26, 1.61); Br (-3.79, -5.92, 3.04); K (-1.54, -2.77, -1.77); Br (-3.05, -2.69, 0.97); K (-4.03, -2.92, 3.96); Br (0.60, -0.92, -0.53); K (-1.09, -0.42, 2.04); Br (-2.55, -0.31, 4.82); K (-3.89, -0.22, -5.88); Br (-2.17, 0.01, -3.31); K (-1.31, 1.98, -0.93); Br (0.22, 2.64, 1.89); K (-2.58, 2.53, 3.50); K (1.67, -6.19, -2.06); Br (0.76, -3.43, -3.83); K (1.08, 0.06, -3.67); Br (1.26, 2.96, -2.21); Br (1.99, -5.41, 1.15); K (3.21, -2.52, -1.73); Br (4.18, 0.29, -2.88); K (2.83, 1.08, 0.22); Br (2.73, -9.13, -1.49); K (2.97, -8.39, 1.49); Br (4.79, -5.18, -2.06); K (5.66, -8.11, -1.57); Br (5.97, -7.66, 1.50); K (5.11, -4.65, 1.09); Br (4.84, -1.49, 0.87); K (6.47, 0.59, -0.78); Br (4.09, 4.58, -6.12); K (4.21, 3.68, -3.15); Br (5.07, 3.26, 0.03); K (2.97, 7.11, -5.03); Br (3.22, 6.75, -2.05); K (2.27, 4.86, 0.17)

* * *

Fish cut from silicon, H46Si41, heated, 1.5 ps at each temperature

temperature (K)  bonds left from before heating  pieces  outcome
300              100%                            1       holds its shape
700              100%                            1       holds its shape
1100             100%                            1       holds its shape
1600             100%                            1       holds its shape
2200             100%                            1       holds its shape

* * *

Letter cut from silver chloride, Ag10Cl10

Root-mean-square spreads of the atoms along three axes (Å): as cut 3.9 × 1.8 × 1.3, relaxed 2.4 × 1.9 × 1.7

Energy released: 6.4 eV, ±2%

As cut (Å):
Ag (-0.02, 0.02, 0.02); Cl (0.02, -0.03, 2.69); Ag (-0.03, -0.02, 5.41); Cl (-0.02, -0.00, 8.07); Ag (0.01, 0.02, 10.78); Cl (0.02, 2.66, -0.03); Ag (0.03, 2.74, 2.68); Cl (-0.01, 2.70, 5.41); Ag (-0.00, 2.71, 8.12); Cl (-0.02, 2.70, 10.81); Cl (2.71, 0.03, -0.03); Ag (2.69, 0.00, 2.71); Cl (2.69, -0.00, 5.37); Ag (2.70, 0.03, 8.11); Cl (2.68, 0.02, 10.79); Ag (2.68, 2.70, 5.40); Ag (2.69, 2.69, 10.79); Ag (5.43, -0.06, 10.83); Cl (5.37, 2.72, 5.36); Cl (5.39, 2.69, 10.82)

Relaxed (Å):
Ag (2.87, 1.83, 3.29); Cl (-0.94, -0.23, 4.05); Ag (0.58, -1.47, 6.79); Cl (-0.66, -0.17, 8.34); Ag (1.66, 1.18, 8.25); Cl (1.50, 3.78, 3.02); Ag (-0.06, 1.96, 3.52); Cl (-1.48, 3.44, 5.38); Ag (-1.16, 1.44, 6.63); Cl (0.91, 3.64, 8.64); Cl (3.85, -0.37, 3.29); Ag (1.42, -0.73, 3.71); Cl (1.98, -2.77, 5.41); Ag (3.41, -0.59, 5.92); Cl (3.50, -0.69, 8.52); Ag (0.98, 3.41, 5.92); Ag (3.24, 3.77, 9.02); Ag (4.71, 1.31, 8.91); Cl (3.15, 2.09, 6.11); Cl (5.55, 3.46, 9.43)

* * *

Skateboard cut from silicon carbide, C28H78Si32, heated, 1.5 ps at each temperature

| temperature (K) | bonds left from before heating | pieces | outcome |
| --- | --- | --- | --- |
| 300 | 100% | 1 | holds its shape |
| 700 | 100% | 1 | holds its shape |
| 1100 | 100% | 1 | holds its shape |
| 1600 | 100% | 1 | bends but holds |
| 2200 | 100% | 1 | folds up |

* * *

Stool cut from silver chloride, Ag20Cl20

Root-mean-square spreads of the atoms along three axes (Å): as cut 3.9 × 3.8 × 3.1, relaxed 3.0 × 2.8 × 1.9

Energy released: 16.5 eV, ±2%

As cut (Å):
Cl (-5.40, -5.38, -8.07); Ag (-5.40, -5.41, -5.41); Cl (-5.38, -5.43, -2.67); Ag (-5.40, -5.37, -0.01); Ag (-5.43, -2.70, -8.13); Cl (-5.39, -2.67, -5.43); Ag (-5.42, -2.71, -2.69); Cl (-5.41, -2.70, -0.01); Ag (-5.41, -0.01, 0.05); Ag (-5.45, 2.71, -8.06); Cl (-5.37, 2.68, -5.41); Ag (-5.41, 2.70, -2.73); Cl (-5.38, 2.69, 0.05); Cl (-5.40, 5.39, -8.12); Ag (-5.42, 5.38, -5.40); Cl (-5.40, 5.39, -2.69); Ag (-5.39, 5.40, 0.01); Ag (-2.69, -2.75, -0.03); Cl (-2.73, 0.01, -0.01); Ag (-2.72, 2.67, -0.02); Cl (-0.01, -2.69, -0.01); Ag (0.01, 0.03, 0.00); Cl (0.01, 2.69, 0.03); Ag (2.70, -5.41, -8.09); Cl (2.73, -5.37, -5.40); Ag (2.67, -5.42, -2.66); Cl (2.69, -5.42, -0.03); Cl (2.72, -2.69, -8.08); Ag (2.70, -2.73, -5.43); Cl (2.66, -2.70, -2.70); Ag (2.67, -2.71, 0.00); Cl (2.71, 0.01, 0.00); Cl (2.72, 2.67, -8.09); Ag (2.67, 2.71, -5.37); Cl (2.72, 2.71, -2.69); Ag (2.71, 2.70, 0.00); Ag (2.70, 5.44, -8.10); Cl (2.71, 5.39, -5.36); Ag (2.69, 5.41, -2.72); Cl (2.71, 5.40, 0.03)

Relaxed (Å):
Cl (-1.74, -4.46, -7.13); Ag (-3.70, -3.18, -6.52); Cl (-5.76, -2.25, -5.79); Ag (-4.88, -2.26, -3.58); Ag (-0.73, -1.99, -6.68); Cl (-2.50, -0.58, -7.73); Ag (-1.91, 0.22, -4.88); Cl (-4.33, -2.47, -1.25); Ag (-3.54, -0.12, -1.78); Ag (-3.06, 1.65, -7.10); Cl (-4.26, 1.09, -4.07); Ag (-2.63, 3.08, -4.10); Cl (-4.65, 1.63, -0.16); Cl (-3.57, 3.92, -6.51); Ag (-5.38, 3.88, -4.96); Cl (-7.05, 4.17, -3.33); Ag (-5.75, 2.85, -1.87); Ag (-1.88, -2.94, -1.40); Cl (-1.05, 0.70, -2.18); Ag (-2.56, 2.76, -0.86); Cl (0.31, -2.21, -0.43); Ag (0.40, 0.31, 0.21); Cl (-0.86, 2.26, 1.22); Ag (-1.17, -4.78, -4.81); Cl (-0.81, -5.26, -2.47); Ag (1.39, -4.35, -2.51); Cl (3.60, -3.52, -2.48); Cl (1.39, -2.40, -5.45); Ag (1.00, 0.02, -5.47); Cl (-1.95, -2.18, -4.04); Ag (3.18, -1.61, -1.12); Cl (3.03, 0.16, 0.55); Cl (-0.25, 2.12, -5.66); Ag (0.64, -1.50, -2.94); Cl (2.43, 0.45, -3.24); Ag (2.79, 1.95, -1.07); Ag (0.59, 2.63, -3.23); Cl (-1.52, 4.44, -2.39); Ag (0.45, 3.48, -0.35); Cl (2.20, 4.20, -1.86)

* * *

Table cut from gold, Au32

Root-mean-square spreads of the atoms along three axes (Å): as cut 3.5 × 3.5 × 2.8, relaxed 2.5 × 2.3 × 2.0

Energy released: 32.6 eV, error not measured

As cut (Å):
Au -6.02 -4.07 -2.04
Au -6.08 2.01 -4.05
Au -6.07 2.01 0.00
Au -4.05 -6.04 -6.04
Au -4.04 -6.07 -2.03
Au -4.04 -6.04 2.01
Au -4.01 -4.07 -4.03
Au -4.05 -4.05 0.00
Au -4.07 -2.00 2.05
Au -4.03 2.00 -6.09
Au -4.03 2.00 -2.06
Au -4.03 2.03 2.03
Au -4.02 4.05 -4.05
Au -4.08 4.06 -0.02
Au -2.03 -4.07 2.01
Au -2.04 0.02 2.04
Au -0.01 -2.00 2.02
Au 0.00 1.99 2.03
Au 2.04 -6.07 -4.06
Au 1.99 -6.07 0.01
Au 2.01 -4.04 -6.08
Au 2.03 -4.03 -2.03
Au 2.04 -3.99 2.01
Au 1.99 -0.02 2.01
Au 2.02 2.06 -4.06
Au 2.01 1.99 -0.00
Au 2.03 4.07 -2.02
Au 4.07 -4.03 -4.05
Au 4.03 -4.06 -0.01
Au 4.03 2.01 -6.06
Au 4.05 2.04 -1.98
Au 4.05 2.01 2.01

Relaxed (Å):
Au (-4.17, -1.41, -1.55); Au (-3.74, -0.16, -3.85); Au (-5.22, 0.09, 0.35); Au (-1.16, -4.12, -5.11); Au (-2.38, -5.37, -3.04); Au (-1.52, -5.89, -0.57); Au (-2.83, -2.69, -3.51); Au (-3.20, -3.81, -0.93); Au (-3.40, -1.86, 1.01); Au (-1.50, -0.52, -2.17); Au (-3.46, 1.45, -1.54); Au (-4.71, 2.71, 0.52); Au (-1.86, 1.71, -3.86); Au (-2.09, 3.21, 0.33); Au (-1.50, -3.79, 1.21); Au (-2.79, 0.79, 1.29); Au (-0.95, -1.06, 1.95); Au (-0.14, 1.38, 1.00); Au (-0.29, -3.68, -2.53); Au (0.82, -4.71, -0.18); Au (-0.44, -1.59, -4.52); Au (-0.07, -1.96, -0.46); Au (0.98, -3.00, 1.98); Au (1.77, -0.52, 1.20); Au (0.67, 0.79, -3.53); Au (1.80, 1.17, -0.95); Au (-0.60, 2.15, -1.56); Au (1.65, -1.75, -2.54); Au (2.69, -2.85, -0.19); Au (2.08, -0.90, -5.13); Au (3.35, 0.32, -3.06); Au (3.88, -0.52, -0.58)